# Reaction enthalpies from bond strengths (calculated, gas phase, 298.15 K, bond dissociation enthalpies in kcal/mol, from a machine-learned potential, ±0.5 kcal/mol)

Fc1ccncc1Cl + O -> Oc1nccc(F)c1Cl + [H][H]; broken C-H in Fc1ccncc1Cl 108.8, O-H in O 118.6; formed C-O in Oc1nccc(F)c1Cl 114.8, H-H in [H][H] 104.1; ΔH 227.4 - 218.9 = 8.5 kcal/mol